Bonds broken and formed (calculated, gas phase, 298.15 K, bond dissociation enthalpies in kcal/mol, from a machine-learned potential, ±0.5 kcal/mol):

O=C(CCl)C1CC1 + O -> O=C(O)C1CC1 + CCl; broken C-C in O=C(CCl)C1CC1 80.4, O-H in O 118.6; formed C-O in O=C(O)C1CC1 109.6, C-H in CCl 99.1; ΔH 199.0 - 208.7 = -9.7 kcal/mol

O=C([SiH3])C1CC1 + CCl -> C + O=C([SiH3])C1(Cl)CC1; broken H-C in O=C([SiH3])C1CC1 109.6, C-Cl in CCl 83.6; formed H-C in C 104.7, C-Cl in O=C([SiH3])C1(Cl)CC1 93.3; ΔH 193.2 - 198.0 = -4.8 kcal/mol